# Bond dissociation enthalpies of CC1(NOC#N)CS1, calculated (gas phase, 298.15 K, some bonds left out, machine-learned potential, ±1.9 kJ/mol)

| bond | radicals formed | bond dissociation enthalpy (kJ/mol) |
| --- | --- | --- |
| C-H | [CH2]C1(NOC#N)CS1 + [H] | 428.5 |
| C-H | CC1(NOC#N)[CH]S1 + [H] | 414.3 |
| C-C | [CH3] + N#CON[C]1CS1 | 392.6 |
| N-H | CC1([N]OC#N)CS1 + [H] | 360.5 |
| C-N | C[C]1CS1 + N#CO[NH] | 335.6 |
| C-O | CC1(N[O])CS1 + [C]#N | 321.0 |